Calculated enthalpies of homolysis (isolated molecules, 298.15 K, some bonds left out, ±2 kJ/mol)

CC(=O)C=C(O)[N+](=O)[O-]

bond  radicals formed                                    enthalpy of homolysis (kJ/mol)
C-O   CC(=O)C=[C][N+](=O)[O-] + hydroxyl radical, [OH]   477
C-H   CC(=O)[C]=C(O)[N+](=O)[O-] + hydrogen atom, [H]    454
C-C   acetyl radical, C[C]=O + [CH]=C(O)[N+](=O)[O-]     397
C-H   [CH2]C(=O)C=C(O)[N+](=O)[O-] + hydrogen atom, [H]  361
O-H   CC(=O)C=C([O])[N+](=O)[O-] + hydrogen atom, [H]    345

CC(O)(c1nncc(N)c1S(=O)(=O)c1ncsn1)C(F)F

bond  radicals formed                                                   enthalpy of homolysis (kJ/mol)
C-F   CC(O)([CH]F)c1nncc(N)c1S(=O)(=O)c1ncsn1 + fluorine atom, [F]      509
C-H   CC(O)(c1nncc(N)c1S(=O)(=O)c1n[c]sn1)C(F)F + hydrogen atom, [H]    476
C-N   CC(O)(c1nnc[c]c1S(=O)(=O)c1ncsn1)C(F)F + amino radical, [NH2]     460
O-H   CC([O])(c1nncc(N)c1S(=O)(=O)c1ncsn1)C(F)F + hydrogen atom, [H]    455
C-H   CC(O)(c1nn[c]c(N)c1S(=O)(=O)c1ncsn1)C(F)F + hydrogen atom, [H]    451
C-H   CC(O)([C](F)F)c1nncc(N)c1S(=O)(=O)c1ncsn1 + hydrogen atom, [H]    435
C-H   [CH2]C(O)(c1nncc(N)c1S(=O)(=O)c1ncsn1)C(F)F + hydrogen atom, [H]  433
N-H   CC(O)(c1nncc([NH])c1S(=O)(=O)c1ncsn1)C(F)F + hydrogen atom, [H]   428
C-C   C[C](O)C(F)F + Nc1cnn[c]c1S(=O)(=O)c1ncsn1                        388
C-O   C[C](c1nncc(N)c1S(=O)(=O)c1ncsn1)C(F)F + hydroxyl radical, [OH]   381
C-S   CC(O)(c1[c]c(N)cnn1)C(F)F + O=[S](=O)c1ncsn1                      330
C-C   methyl radical, [CH3] + Nc1cnnc([C](O)C(F)F)c1S(=O)(=O)c1ncsn1    327
C-S   CC(O)(c1nncc(N)c1[S](=O)=O)C(F)F + [c]1ncsn1                      316
C-C   C[C](O)c1nncc(N)c1S(=O)(=O)c1ncsn1 + F[CH]F                       315

NNC#Cc1cc[nH]n1

bond  radicals formed                           enthalpy of homolysis (kJ/mol)
C-C   [C]#CNN + [c]1cc[nH]n1                    527
C-H   NNC#Cc1[c]c[nH]n1 + hydrogen atom, [H]    508
C-H   NNC#Cc1c[c][nH]n1 + hydrogen atom, [H]    499
N-H   NNC#CC1=N[N]C=C1 + hydrogen atom, [H]     411
C-N   [NH]N + [C]#Cc1cc[nH]n1                   408
N-H   [NH]NC#Cc1cc[nH]n1 + hydrogen atom, [H]   347
N-H   N[N]C#Cc1cc[nH]n1 + hydrogen atom, [H]    304
N-N   amino radical, [NH2] + [NH]C#Cc1cc[nH]n1  186

CC(=O)CC(Br)CCc1cccs1

bond  radicals formed                                 enthalpy of homolysis (kJ/mol)
C-H   CC(=O)CC(Br)CCc1cc[c]s1 + hydrogen atom, [H]    487
C-H   CC(=O)CC(Br)CCc1c[c]cs1 + hydrogen atom, [H]    483
C-H   CC(=O)CC(Br)CCc1[c]ccs1 + hydrogen atom, [H]    480
C-C   [CH2]CC(Br)CC(C)=O + [c]1cccs1                  451
C-H   CC(=O)C[C](Br)CCc1cccs1 + hydrogen atom, [H]    404
C-H   CC(=O)CC(Br)[CH]Cc1cccs1 + hydrogen atom, [H]   400
C-H   [CH2]C(=O)CC(Br)CCc1cccs1 + hydrogen atom, [H]  400
C-H   CC(=O)[CH]C(Br)CCc1cccs1 + hydrogen atom, [H]   382
C-C   CC(=O)C[CH]Br + [CH2]Cc1cccs1                   377
C-H   CC(=O)CC(Br)C[CH]c1cccs1 + hydrogen atom, [H]   358
C-C   methyl radical, [CH3] + O=[C]CC(Br)CCc1cccs1    356
C-C   [CH2]C(C)=O + Br[CH]CCc1cccs1                   346
C-C   acetyl radical, C[C]=O + [CH2]C(Br)CCc1cccs1    334
C-C   [CH2]C(Br)CC(C)=O + [CH2]c1cccs1                306
C-Br  CC(=O)C[CH]CCc1cccs1 + bromine atom, [Br]       299